Electron affinities of radicals (calculated, gas phase, 298.15 K, ±0.02 eV)

radical	anion	electron affinity (eV)
NC(=O)[CH]OC(=O)NCC(=O)O	NC(=O)[CH-]OC(=O)NCC(=O)O	1.908
NC(=O)[CH]OC(=O)NCC(F)(F)F	NC(=O)[CH-]OC(=O)NCC(F)(F)F	2.110
NC(=O)COC(=O)N[CH]C(=O)O	NC(=O)COC(=O)N[CH-]C(=O)O	2.373
[NH]C(=O)COC(=O)NCC(F)(F)F	[NH-]C(=O)COC(=O)NCC(F)(F)F	3.395
[NH]C(=O)COC(=O)NCC(=O)O	[NH-]C(=O)COC(=O)NCC(=O)O	3.710
NC(=O)COC(=O)[N]CC(F)(F)F	NC(=O)COC(=O)[N-]CC(F)(F)F	3.744
NC(=O)COC(=O)[N]CC(=O)O	NC(=O)COC(=O)[N-]CC(=O)O	3.905
NC(=O)COC(=O)NCC([O])=O	NC(=O)COC(=O)NCC(=O)[O-]	4.465